Bond strengths (computed, isolated molecules, 298.15 K, from a machine-learned potential, ±1.8 kJ/mol):

COCF:

bond: radicals formed | bond dissociation enthalpy (kJ/mol)
- C-F: [CH2]OC + fluorine atom, [F] | 485.1
- C-H: CO[CH]F + hydrogen atom, [H] | 414.2
- C-H: [CH2]OCF + hydrogen atom, [H] | 411.0
- C-O: methoxy radical, C[O] + [CH2]F | 393.8
- C-O: methyl radical, [CH3] + [O]CF | 344.1

COCN:

- N-H: COC[NH] + hydrogen atom, [H] | 428.2
- C-H: [CH2]OCN + hydrogen atom, [H] | 401.0
- C-H: CO[CH]N + hydrogen atom, [H] | 396.7
- C-N: [CH2]OC + amino radical, [NH2] | 367.7
- C-O: methoxy radical, C[O] + [CH2]N | 350.5
- C-O: methyl radical, [CH3] + NC[O] | 348.2

COCNC(C)=O:

- N-H: COC[N]C(C)=O + hydrogen atom, [H] | 454.4
- C-H: [CH2]C(=O)NCOC + hydrogen atom, [H] | 411.7
- C-H: [CH2]OCNC(C)=O + hydrogen atom, [H] | 410.5
- C-N: COC[NH] + acetyl radical, C[C]=O | 404.7
- C-N: [CH2]OC + CC([NH])=O | 400.9
- C-H: CO[CH]NC(C)=O + hydrogen atom, [H] | 396.2
- C-C: COCN[C]=O + methyl radical, [CH3] | 368.9
- C-O: methyl radical, [CH3] + CC(=O)NC[O] | 353.2
- C-O: methoxy radical, C[O] + [CH2]NC(C)=O | 345.9

COCOC:

- C-H: CO[CH]OC + hydrogen atom, [H] | 406.3
- C-H: [CH2]OCOC + hydrogen atom, [H] | 405.6
- C-O: methoxy radical, C[O] + [CH2]OC | 371.0
- C-O: methyl radical, [CH3] + COC[O] | 347.7

COCOC(C)=O:

- C-H: [CH2]C(=O)OCOC + hydrogen atom, [H] | 412.2
- C-H: CO[CH]OC(C)=O + hydrogen atom, [H] | 409.0
- C-H: [CH2]OCOC(C)=O + hydrogen atom, [H] | 405.9
- C-O: COC[O] + acetyl radical, C[C]=O | 402.1
- C-C: COCO[C]=O + methyl radical, [CH3] | 387.8
- C-O: [CH2]OC + CC([O])=O | 371.2
- C-O: methoxy radical, C[O] + [CH2]OC(C)=O | 369.6
- C-O: methyl radical, [CH3] + CC(=O)OC[O] | 343.9

COCOC(F)(F)F:

- C-F: COCO[C](F)F + fluorine atom, [F] | 534.0
- C-O: COC[O] + F[C](F)F | 427.0
- C-O: [CH2]OC + [O]C(F)(F)F | 416.7
- C-H: CO[CH]OC(F)(F)F + hydrogen atom, [H] | 412.8
- C-H: [CH2]OCOC(F)(F)F + hydrogen atom, [H] | 411.7
- C-O: methoxy radical, C[O] + [CH2]OC(F)(F)F | 379.0
- C-O: methyl radical, [CH3] + [O]COC(F)(F)F | 352.1

COCOCB(O)O:

- B-O: COCOC[B]O + hydroxyl radical, [OH] | 631.1
- O-H: COCOCB([O])O + hydrogen atom, [H] | 487.4
- C-B: [CH2]OCOC + O[B]O | 422.7
- C-H: CO[CH]OCB(O)O + hydrogen atom, [H] | 407.6
- C-H: [CH2]OCOCB(O)O + hydrogen atom, [H] | 406.3
- C-H: COCO[CH]B(O)O + hydrogen atom, [H] | 372.1
- C-O: methoxy radical, C[O] + [CH2]OCB(O)O | 371.9
- C-O: [CH2]OC + [O]CB(O)O | 363.0
- C-O: methyl radical, [CH3] + [O]COCB(O)O | 348.4
- C-O: COC[O] + [CH2]B(O)O | 337.4

COCOCC(=O)O:

- O-H: COCOCC([O])=O + hydrogen atom, [H] | 462.7
- C-O: COCOC[C]=O + hydroxyl radical, [OH] | 454.3
- C-H: CO[CH]OCC(=O)O + hydrogen atom, [H] | 409.7
- C-H: [CH2]OCOCC(=O)O + hydrogen atom, [H] | 406.8
- C-O: methoxy radical, C[O] + [CH2]OCC(=O)O | 377.5
- C-O: [CH2]OC + [O]CC(=O)O | 376.9
- C-H: COCO[CH]C(=O)O + hydrogen atom, [H] | 376.8
- C-C: [CH2]OCOC + O=[C]O | 367.9
- C-O: methyl radical, [CH3] + [O]COCC(=O)O | 345.3
- C-O: COC[O] + [CH2]C(=O)O | 330.4